# Enthalpies of isomers (computed, gas phase, 298.15 K)

## C6H9N3O3 (±2 kJ/mol)

{"isomer": "N#CC[C@@H](N)C(=O)NCC(=O)O", "enthalpy_above_the_lowest_of_these_kj_per_mol": 0}
{"isomer": "CC(=O)O[C@@H](N)C(=O)NCC#N", "enthalpy_above_the_lowest_of_these_kj_per_mol": 33}
{"isomer": "CC(=O)OCNC(=O)[C@@H](N)C#N", "enthalpy_above_the_lowest_of_these_kj_per_mol": 42}
{"isomer": "COC(=O)[C@@H](N)C(=O)NCC#N", "enthalpy_above_the_lowest_of_these_kj_per_mol": 66}
{"isomer": "CC#C[C@@H](N)C(=O)NC[N+](=O)[O-]", "enthalpy_above_the_lowest_of_these_kj_per_mol": 452}
{"isomer": "C#CCCNC(=O)[C@@H](N)[N+](=O)[O-]", "enthalpy_above_the_lowest_of_these_kj_per_mol": 453}

## C9H15N3O (±1 kJ/mol)

{"isomer": "CN[C@@H]1CCC[C@]1(C#N)NC(C)=O", "enthalpy_above_the_lowest_of_these_kj_per_mol": 0}
{"isomer": "CN[C@@H]1CCC[C@@]1(C#N)NC(C)=O", "enthalpy_above_the_lowest_of_these_kj_per_mol": 2}